# Geometry, computed (gas phase, Å, at the energy minimum)

24
C10H7NO6
C 1.735 -0.211 -0.864
O 4.912 -1.806 1.148
H 1.665 -0.203 -1.942
C 1.842 -0.215 1.927
O -0.568 0.847 -2.066
C 2.835 -0.760 -0.228
H -5.185 0.587 -1.168
H 3.657 -1.190 -0.777
C 2.864 -0.748 1.160
O -2.477 -0.837 -0.466
C 0.692 0.339 -0.116
C -0.469 0.882 -0.861
C 0.745 0.335 1.278
H -0.057 0.762 1.859
N 4.031 -1.327 1.845
C -4.395 0.021 -1.657
C -1.564 1.626 -0.087
C -3.152 0.079 -0.839
O -1.332 2.488 0.704
O 4.043 -1.292 3.065
H -4.198 0.487 -2.620
H 1.914 -0.233 3.003
O -2.846 1.383 -0.505
H -4.691 -1.013 -1.794
SMILES: CC(=O)OC(=O)C(=O)c1ccc([N+](=O)[O-])cc1

30
C10H18O2
C -0.021 -2.032 1.030
H -0.921 3.233 -0.798
C -0.089 2.525 1.712
O 0.172 -0.050 -1.956
H 0.558 3.382 1.896
C 1.747 1.400 0.432
H -1.123 2.862 1.697
H 0.024 1.824 2.539
C 0.112 2.890 -0.755
H 1.002 -1.715 1.240
H 1.893 0.652 1.213
C -0.647 0.708 0.126
H 2.064 0.979 -0.521
C -0.369 -1.851 -0.448
H 0.752 3.753 -0.569
H 2.394 2.246 0.659
H -0.099 -3.088 1.288
H 0.377 2.454 -1.716
C 0.295 1.878 0.385
H 1.601 -2.424 -1.161
H -2.084 -2.128 -1.750
H 0.435 -3.749 -1.049
C -0.215 -0.391 -0.859
H -1.949 -3.312 -0.445
H 0.328 -2.574 -2.369
O -1.756 0.632 0.610
C 0.557 -2.699 -1.314
H -2.512 -1.668 -0.094
C -1.827 -2.258 -0.698
H -0.700 -1.478 1.675
SMILES: CC(C)(C)C(=O)C(=O)C(C)(C)C

25
C9H14O2
H -1.203 -2.258 -1.216
H -2.947 -0.422 -1.460
C 1.874 0.975 2.769
C -0.490 -1.602 -1.715
H 2.671 1.021 2.042
C 1.457 -0.371 3.232
H 1.250 0.532 -1.778
O 1.539 -0.585 0.342
O -1.745 0.387 0.741
C 0.237 0.778 -2.085
C 0.567 0.388 2.268
H -2.450 1.249 -1.698
H 1.977 -1.219 2.812
C 0.568 -0.081 0.869
H 0.162 0.651 -3.166
H -2.221 0.069 -2.998
H -0.356 0.799 2.638
C -0.797 -0.130 -1.408
C -2.192 0.214 -1.919
H 0.516 -1.873 -1.407
H 1.797 1.807 3.451
H -0.583 -1.762 -2.790
C -0.762 0.090 0.097
H 0.043 1.827 -1.859
H 1.087 -0.484 4.238
SMILES: CC(C)(C)C(=O)C(=O)C1CC1